**Calculated conformers (gas phase, atoms numbered as in the SMILES, hydrogens last, ±0.4 kJ/mol)**

CN(CC(C)(C)C)[C@@]12CCS[C@@]1(C(F)(F)F)NC[C@H](O)C2:

conformer	shape	relative energy (kJ/mol)
1	C1-N2-C3-C4 77°; N2-C3-C4-C5 162°; C1-N2-C8-C9 -146°; S11-C12-C13-F14 74°; C18-C19-O20-H44 -66°; N2 on C8 axial; C9 on C8 equatorial; S11 on C12 equatorial; C13 on C12 axial; O20 on C19 equatorial	0.00
2	C1-N2-C3-C4 88°; N2-C3-C4-C5 -52°; C1-N2-C8-C9 -148°; S11-C12-C13-F14 -45°; C18-C19-O20-H44 69°; N2 on C8 axial; C9 on C8 equatorial; S11 on C12 equatorial; C13 on C12 axial; O20 on C19 equatorial	2.33
3	C1-N2-C3-C4 -75°; N2-C3-C4-C5 -46°; C1-N2-C8-C9 -86°; S11-C12-C13-F14 -51°; C18-C19-O20-H44 -66°; N2 on C8 axial; C9 on C8 equatorial; S11 on C12 equatorial; C13 on C12 axial; O20 on C19 equatorial	5.64
4	C1-N2-C3-C4 -87°; N2-C3-C4-C5 177°; C1-N2-C8-C9 53°; S11-C12-C13-F14 79°; C18-C19-O20-H44 -65°; N2 on C8 axial; C9 on C8 equatorial; S11 on C12 equatorial; C13 on C12 axial; O20 on C19 equatorial	7.18
5	C1-N2-C3-C4 -91°; N2-C3-C4-C5 -80°; C1-N2-C8-C9 -83°; S11-C12-C13-F14 69°; C18-C19-O20-H44 71°; N2 on C8 axial; C9 on C8 equatorial; S11 on C12 equatorial; C13 on C12 axial; O20 on C19 equatorial	8.48

CN(CC(C)(C)C)[C@@]12CCS[C@]1(C(F)(F)F)NC[C@@H](O)C2:

conformer	shape	relative energy (kJ/mol)
1	C1-N2-C3-C4 -68°; N2-C3-C4-C5 -147°; C1-N2-C8-C9 47°; S11-C12-C13-F14 -53°; C18-C19-O20-H44 46°	0.00
2	C1-N2-C3-C4 101°; N2-C3-C4-C5 65°; C1-N2-C8-C9 178°; S11-C12-C13-F14 -175°; C18-C19-O20-H44 -72°	4.00
3	C1-N2-C3-C4 101°; N2-C3-C4-C5 -57°; C1-N2-C8-C9 178°; S11-C12-C13-F14 61°; C18-C19-O20-H44 -174°	5.10
4	C1-N2-C3-C4 -89°; N2-C3-C4-C5 58°; C1-N2-C8-C9 174°; S11-C12-C13-F14 60°; C18-C19-O20-H44 169°; N2 on C8 axial; C9 on C8 axial; S11 on C12 axial; C13 on C12 equatorial; O20 on C19 axial	8.46
5	C1-N2-C3-C4 -71°; N2-C3-C4-C5 -22°; C1-N2-C8-C9 47°; S11-C12-C13-F14 65°; C18-C19-O20-H44 -57°; N2 on C8 axial; C9 on C8 equatorial; S11 on C12 axial; C13 on C12 equatorial; O20 on C19 axial	9.65

C#CC/C=N\OC(=O)CC(F)F:

conformer	shape	relative energy (kJ/mol)
1	C2-C3-C4-N5 179°; C4-N5-O6-C7 -179°; N5-O6-C7-O8 -177°; O6-C7-C9-C10 172°; C7-C9-C10-F11 -74°	0.00
2	C2-C3-C4-N5 179°; C4-N5-O6-C7 179°; N5-O6-C7-O8 -2°; O6-C7-C9-C10 152°; C7-C9-C10-F11 172°	2.11
3	C2-C3-C4-N5 177°; C4-N5-O6-C7 -169°; N5-O6-C7-O8 5°; O6-C7-C9-C10 -136°; C7-C9-C10-F11 70°	2.16
4	C2-C3-C4-N5 180°; C4-N5-O6-C7 -179°; N5-O6-C7-O8 176°; O6-C7-C9-C10 -70°; C7-C9-C10-F11 -172°	4.46

O=C(O)[C@@H](NO)c1cccs1:

conformer	shape	relative energy (kJ/mol)
1	O1-C2-O3-H12 -2°; O1-C2-C4-N5 -11°; C2-C4-N5-O6 -70°; C4-N5-O6-H15 106°; C2-C4-C7-C8 -65°	0.00
2	O1-C2-O3-H12 1°; O1-C2-C4-N5 152°; C2-C4-N5-O6 -66°; C4-N5-O6-H15 118°; C2-C4-C7-C8 103°	3.21
3	O1-C2-O3-H12 -178°; O1-C2-C4-N5 156°; C2-C4-N5-O6 -80°; C4-N5-O6-H15 125°; C2-C4-C7-C8 117°	4.67
4	O1-C2-O3-H12 0°; O1-C2-C4-N5 16°; C2-C4-N5-O6 -155°; C4-N5-O6-H15 -114°; C2-C4-C7-C8 -82°	5.31
5	O1-C2-O3-H12 1°; O1-C2-C4-N5 27°; C2-C4-N5-O6 63°; C4-N5-O6-H15 113°; C2-C4-C7-C8 -49°	8.41

N#CCC(=O)C(=O)Cc1ccc(N)cc1:

conformer	shape	relative energy (kJ/mol)
1	C2-C3-C4-O5 1°; C3-C4-C6-O7 16°; C4-C6-C8-C9 75°; C6-C8-C9-C10 79°; C11-C12-N13-H22 158°	0.00
2	C2-C3-C4-O5 -2°; C3-C4-C6-O7 14°; C4-C6-C8-C9 78°; C6-C8-C9-C10 -96°; C11-C12-N13-H22 26°	0.02
3	C2-C3-C4-O5 -123°; C3-C4-C6-O7 28°; C4-C6-C8-C9 67°; C6-C8-C9-C10 66°; C11-C12-N13-H22 -27°	0.46
4	C2-C3-C4-O5 105°; C3-C4-C6-O7 0°; C4-C6-C8-C9 83°; C6-C8-C9-C10 -100°; C11-C12-N13-H22 -26°	4.75
5	C2-C3-C4-O5 -102°; C3-C4-C6-O7 -2°; C4-C6-C8-C9 -80°; C6-C8-C9-C10 -77°; C11-C12-N13-H22 157°	4.90

Oc1coc(Cl)n1:

conformer	shape	relative energy (kJ/mol)
1	H8-O1-C2-C3 179°	0.00
2	H8-O1-C2-C3 0°	12.27